Relaxed molecules: calculated positions (Å); atoms in the order of the SMILES, hydrogens last

atom  x (Å)   y (Å)   z (Å)
C1    -0.413  0.258   2.996
C2    0.773   -0.104  2.512
C3    1.157   -0.145  1.057
N4    -0.019  -0.011  0.211
C5    0.164   -0.070  -1.156
C6    -0.737  -0.472  -2.075
C7    -2.081  -0.988  -1.815
C8    -2.857  -0.583  -0.795
C9    -2.569  -2.023  -2.790
C10   2.157   0.958   0.766
C11   3.435   0.656   0.525
C12   1.644   2.365   0.795
H13   -0.594  0.262   4.061
H14   -1.225  0.567   2.353
H15   1.568   -0.385  3.191
H16   1.667   -1.102  0.880
H17   -0.805  -0.561  0.533
H18   1.141   0.261   -1.486
H19   -0.409  -0.463  -3.106
H20   -2.560  0.220   -0.135
H21   -3.840  -1.009  -0.648
H22   -3.586  -2.335  -2.563
H23   -2.547  -1.624  -3.804
H24   -1.921  -2.900  -2.777
H25   4.171   1.430   0.356
H26   3.773   -0.371  0.496
H27   2.457   3.074   0.651
H28   1.155   2.576   1.747
H29   0.899   2.518   0.015

Bonds of each atom but hydrogen, with their lengths:
C1: C2 1.331, H13 1.080, H14 1.081
C2: C1 1.331, C3 1.505, H15 1.083
C3: C2 1.505, N4 1.455, C10 1.517, H16 1.099
N4: C3 1.455, C5 1.380, H17 1.012
C5: N4 1.380, C6 1.348, H18 1.083
C6: C5 1.348, C7 1.463, H19 1.082
C7: C6 1.463, C8 1.344, C9 1.503
C8: C7 1.344, H20 1.081, H21 1.081
C9: C7 1.503, H22 1.088, H23 1.090, H24 1.091
C10: C3 1.517, C11 1.335, C12 1.498
C11: C10 1.335, H25 1.081, H26 1.082
C12: C10 1.498, H27 1.088, H28 1.091, H29 1.089

Double bonds: C1=C2, C5=C6, C7=C8, C10=C11

C3 [C@@H]: H16, N4, C10 clockwise seen from C2
C5=C6 Z: N4 and C7 on the same side

SMILES: C=C[C@@H](N/C=C\C(=C)C)C(=C)C

---

atom  x (Å)   y (Å)   z (Å)
C1    0.717   -2.662  0.083
C2    0.339   -1.678  0.669
C3    -0.111  -0.449  1.318
C4    0.202   0.789   0.478
C5    -0.410  0.725   -0.915
Br6   -2.361  0.724   -0.833
C7    0.013   1.851   -1.736
N8    0.389   2.745   -2.365
H9    1.045   -3.542  -0.413
H10   0.378   -0.350  2.287
H11   -1.184  -0.511  1.503
H12   -0.152  1.685   0.986
H13   1.282   0.878   0.350
H14   -0.148  -0.206  -1.410

Bonds of each atom but hydrogen, with their lengths:
C1: C2 1.206, H9 1.062
C2: C1 1.206, C3 1.461
C3: C2 1.461, C4 1.528, H10 1.090, H11 1.091
C4: C3 1.528, C5 1.523, H12 1.089, H13 1.091
C5: C4 1.523, Br6 1.953, C7 1.456, H14 1.086
Br6: C5 1.953
C7: C5 1.456, N8 1.156
N8: C7 1.156

Triple bonds: C1#C2, C7#N8

C5 [C@@H]: H14, Br6, C7 clockwise seen from C4

SMILES: C#CCC[C@@H](Br)C#N

---

atom  x (Å)   y (Å)   z (Å)
N1    -2.220  1.242   3.250
C2    -1.049  1.016   2.629
O3    0.053   1.105   3.133
C4    -1.230  0.615   1.157
O5    -2.351  0.513   0.698
C6    0.011   0.379   0.397
C7    -0.066  0.029   -0.890
C8    1.116   -0.237  -1.763
O9    2.296   0.008   -1.041
C10   1.052   -1.677  -2.251
Cl11  2.405   -2.001  -3.371
H12   -2.224  1.503   4.217
H13   -3.074  1.128   2.735
H14   0.953   0.505   0.906
H15   -1.044  -0.077  -1.348
H16   1.052   0.421   -2.639
H17   3.036   -0.235  -1.605
H18   1.153   -2.365  -1.416
H19   0.132   -1.872  -2.794

Bonds of each atom but hydrogen, with their lengths:
N1: C2 1.345, H12 1.002, H13 1.004
C2: N1 1.345, O3 1.215, C4 1.536
O3: C2 1.215
C4: C2 1.536, O5 1.216, C6 1.474
O5: C4 1.216
C6: C4 1.474, C7 1.336, H14 1.078
C7: C6 1.336, C8 1.493, H15 1.085
C8: C7 1.493, O9 1.405, C10 1.522, H16 1.097
O9: C8 1.405, H17 0.962
C10: C8 1.522, Cl11 1.786, H18 1.087, H19 1.086
Cl11: C10 1.786

Double bonds: C2=O3, C4=O5, C6=C7

C8 [C@@H]: H16, O9, C10 clockwise seen from C7
C6=C7 E: C4 and C8 on opposite sides

SMILES: NC(=O)C(=O)/C=C/[C@@H](O)CCl

---

atom  x (Å)   y (Å)   z (Å)
C1    -2.516  -0.512  0.444
C2    -1.539  0.221   -0.097
C3    -1.401  0.403   -1.579
C4    -0.560  0.935   0.786
C5    0.030   2.253   0.245
O6    -0.414  3.328   -0.058
N7    1.299   1.740   0.243
C8    0.943   0.458   0.846
C9    1.354   -0.784  0.119
C10   2.026   -0.748  -1.031
C11   0.984   -2.062  0.812
H12   -2.624  -0.604  1.517
H13   -3.235  -1.029  -0.176
H14   -0.410  0.105   -1.919
H15   -2.145  -0.186  -2.111
H16   -1.534  1.454   -1.841
H17   -0.974  1.069   1.785
H18   2.186   2.210   0.167
H19   1.268   0.381   1.888
H20   2.327   -1.661  -1.526
H21   2.277   0.190   -1.506
H22   1.445   -2.109  1.801
H23   -0.096  -2.124  0.952
H24   1.311   -2.927  0.240

Bonds of each atom but hydrogen, with their lengths:
C1: C2 1.336, H12 1.082, H13 1.081
C2: C1 1.336, C3 1.499, C4 1.499
C3: C2 1.499, H14 1.089, H15 1.088, H16 1.091
C4: C2 1.499, C5 1.542, C8 1.578, H17 1.090
C5: C4 1.542, O6 1.202, N7 1.369
O6: C5 1.202
N7: C5 1.369, C8 1.461, H18 1.007
C8: C4 1.578, N7 1.461, C9 1.497, H19 1.094
C9: C8 1.497, C10 1.332, C11 1.500
C10: C9 1.332, H20 1.081, H21 1.081
C11: C9 1.500, H22 1.092, H23 1.091, H24 1.087

Double bonds: C1=C2, C5=O6, C9=C10

SMILES: C=C(C)[C@@H]1C(=O)N[C@@H]1C(=C)C